# Bonds broken and formed (computed, isolated molecules, 298.15 K, bond dissociation enthalpies in kcal/mol, ±0.5 kcal/mol)

C=C(C)C(C)=CC1CC1 + ammonia, N -> aminocyclopropane, NC1CC1 + C=C(C)C(=C)C: ΔH 8.8 kcal/mol
  broken: C-C in C=C(C)C(C)=CC1CC1 108.9, N-H in ammonia, N 107.2
  formed: C-N in aminocyclopropane, NC1CC1 95.6, C-H in C=C(C)C(=C)C 111.7

C=C(C)C(C)C + hydrogen fluoride, F -> C=C(C)F + propane, CCC: ΔH 8.9 kcal/mol
  broken: C-C in C=C(C)C(C)C 95.8, F-H in hydrogen fluoride, F 136.3
  formed: C-F in C=C(C)F 124.8, C-H in propane, CCC 98.4